Calculated positions (Å) and forces (meV/Å, ±9), distorted molecules. Atoms in the order of the SMILES, hydrogens last

# C=C[C@@H](S/C=C/[C@H]1CO1)C(F)(F)F

Energy above the relaxed shape: 889 meV

C1: at (2.120, 0.827, 1.753); force (914, -275, 320)
C2: at (0.978, 0.390, 2.294); force (546, 3359, -2794)
C3: at (-0.308, 0.964, 1.839); force (723, -186, -2044)
S4: at (-1.241, -0.275, 0.893); force (-757, -888, -446)
C5: at (-0.223, -0.617, -0.530); force (342, 524, 860)
C6: at (-0.705, -0.835, -1.757); force (-626, 692, 705)
C7: at (0.180, -1.093, -2.887); force (368, -1240, -146)
C8: at (-0.340, -1.996, -3.947); force (3688, 3487, 294)
O9: at (-0.140, -0.444, -4.093); force (-251, -1960, -75)
C10: at (-1.138, 1.545, 2.890); force (-983, -1080, 2249)
F11: at (-2.294, 2.026, 2.482); force (-219, 133, -253)
F12: at (-1.447, 0.508, 3.784); force (444, 1686, -420)
F13: at (-0.504, 2.551, 3.524); force (-265, -915, -17)
H14: at (2.175, 1.586, 0.966); force (-291, -268, 393)
H15: at (3.094, 0.452, 2.105); force (-625, 62, -261)
H16: at (0.903, -0.308, 2.998); force (54, -2794, 2803)
H17: at (-0.157, 1.777, 1.155); force (430, 492, -417)
H18: at (0.849, -0.691, -0.320); force (-286, 96, -143)
H19: at (-1.778, -0.758, -1.966); force (411, 7, 64)
H20: at (1.258, -1.163, -2.630); force (-671, 124, -276)
H21: at (0.356, -2.558, -4.518); force (412, -235, -449)
H22: at (-1.308, -2.248, -3.972); force (-3359, -820, 51)

# N#Cc1ccc(/C=C\C=C\CF)cc1

Energy above the relaxed shape: 1332 meV

N1: at (-0.864, -4.645, 3.282); force (1587, 3300, -2423)
C2: at (-0.435, -3.762, 2.585); force (-1805, -3445, 2135)
C3: at (0.054, -2.785, 1.644); force (-267, -211, 2943)
C4: at (-0.051, -1.446, 2.019); force (-1087, -104, 97)
C5: at (0.392, -0.488, 1.183); force (1276, 398, -1890)
C6: at (1.075, -0.848, -0.031); force (-921, -1749, 1608)
C7: at (1.562, 0.118, -0.939); force (3410, 2285, -2587)
C8: at (1.074, 1.316, -1.360); force (-2740, -848, 1302)
C9: at (-0.377, 1.732, -0.957); force (4590, 3393, -3551)
C10: at (-0.772, 2.974, -1.396); force (-71, -2848, 766)
C11: at (-2.163, 3.379, -1.115); force (1376, 2058, -4149)
F12: at (-2.062, 4.576, -0.491); force (-664, 1245, 1250)
C13: at (1.302, -2.219, -0.298); force (-594, 159, 1582)
C14: at (0.820, -3.207, 0.618); force (254, 1210, -2765)
H15: at (-0.619, -1.145, 2.880); force (17, -218, 380)
H16: at (0.292, 0.549, 1.428); force (-41, 341, 68)
H17: at (2.625, -0.040, -1.371); force (-1777, -314, 761)
H18: at (1.633, 1.927, -2.083); force (-376, -246, 573)
H19: at (-0.965, 1.014, -0.529); force (-1579, -1392, 1266)
H20: at (-0.117, 3.619, -1.974); force (-62, -56, 261)
H21: at (-2.612, 2.645, -0.571); force (-1669, -1621, 1759)
H22: at (-2.702, 3.591, -2.099); force (334, -524, 1253)
H23: at (1.841, -2.490, -1.178); force (243, -220, -391)
H24: at (0.804, -4.248, 0.406); force (566, -595, -249)

# C=CC[C@@H](O)CC(=O)CC(=C)C

Energy above the relaxed shape: 2567 meV

C1: at (-1.075, -4.047, 0.974); force (-7, -21, -12)
C2: at (-0.500, -3.149, 1.773); force (-20, 4, 21)
C3: at (0.894, -2.634, 1.610); force (-6, -3, -21)
C4: at (0.943, -1.129, 1.390); force (16, 10, 16)
O5: at (2.304, -0.746, 1.453); force (-8, -7, 3)
C6: at (0.328, -0.733, 0.057); force (27, -38, -15)
C7: at (0.311, 0.759, -0.177); force (-142, -131, -56)
O8: at (0.957, 1.522, 0.512); force (36, 82, 27)
C9: at (-0.550, 1.234, -1.331); force (-622, -922, 1298)
C10: at (-0.417, 2.692, -1.663); force (-4561, -3395, 8692)
C11: at (0.150, 2.768, -2.714); force (3467, 11154, -7069)
C12: at (-0.996, 3.661, -0.679); force (189, 210, -325)
H13: at (-0.538, -4.474, 0.136); force (-6, 5, -2)
H14: at (-2.086, -4.389, 1.143); force (14, 6, 1)
H15: at (-1.069, -2.749, 2.607); force (9, 0, -5)
H16: at (1.477, -2.842, 2.508); force (15, 2, 12)
H17: at (1.390, -3.133, 0.775); force (-2, 6, 12)
H18: at (0.380, -0.635, 2.194); force (7, -4, -11)
H19: at (2.311, 0.212, 1.347); force (1, -7, -3)
H20: at (0.911, -1.185, -0.754); force (-9, 3, 17)
H21: at (-0.688, -1.124, -0.037); force (8, 15, 2)
H22: at (-1.585, 0.991, -1.066); force (-36, -133, 39)
H23: at (-0.308, 0.611, -2.197); force (-47, 9, 96)
H24: at (0.587, 2.365, -3.489); force (1779, -3257, -3076)
H25: at (0.282, 4.130, -3.035); force (-220, -3490, 599)
H26: at (-2.060, 3.466, -0.530); force (47, -61, -78)
H27: at (-0.506, 3.558, 0.289); force (31, -56, -96)
H28: at (-0.880, 4.686, -1.024); force (36, 20, -65)

# C=CO[C@@H](/C=C/C(C)C)CCO

Energy above the relaxed shape: 10713 meV

C1: at (1.721, -0.606, -2.754); force (-1506, 3629, 15625)
C2: at (1.222, -1.618, -1.995); force (-603, -1132, -10367)
O3: at (0.880, -1.745, -0.799); force (-3788, -4584, -1450)
C4: at (1.373, -0.974, 0.091); force (-2522, 5593, 4830)
C5: at (0.491, 0.543, 0.220); force (1850, -7486, -1963)
C6: at (-0.662, 0.503, -0.398); force (1651, 7289, 5182)
C7: at (-1.412, 1.811, -0.109); force (1647, 2122, -10125)
C8: at (-0.677, 3.128, 0.328); force (-982, -2690, 5089)
C9: at (-2.791, 1.558, 0.175); force (3470, -423, 6265)
C10: at (1.274, -1.722, 1.421); force (11297, 5350, 570)
C11: at (0.127, -2.184, 2.000); force (-6064, 3158, -8250)
O12: at (-0.173, -3.226, 1.113); force (-1959, -3223, 1023)
H13: at (2.082, -0.705, -3.561); force (4177, -1579, -11047)
H14: at (2.332, 0.226, -2.028); force (-1886, -1624, -2384)
H15: at (0.823, -2.412, -2.924); force (656, 1175, 3648)
H16: at (2.254, -0.600, -0.292); force (2861, 343, 538)
H17: at (1.104, 1.024, 0.866); force (625, 2573, 1751)
H18: at (-0.948, -0.217, -0.995); force (-1808, -3499, -2846)
H19: at (-1.504, 2.168, -1.375); force (78, -870, 2340)
H20: at (-0.694, 2.684, 1.495); force (677, 2284, -1796)
H21: at (-1.365, 3.982, 0.305); force (160, -425, -80)
H22: at (0.369, 3.465, 0.121); force (-1036, -1119, -451)
H23: at (-2.685, 1.214, 1.248); force (-562, -349, -314)
H24: at (-3.206, 0.801, -0.273); force (-1953, -4012, -2941)
H25: at (-3.432, 2.272, 0.348); force (-3151, 4458, -73)
H26: at (2.174, -2.491, 1.238); force (-2146, 938, 1162)
H27: at (1.867, -0.812, 2.177); force (-1529, -2525, -1657)
H28: at (0.135, -2.384, 2.936); force (-52, -2012, 5925)
H29: at (-0.774, -1.296, 1.750); force (2253, -2030, 1361)
H30: at (-0.057, -3.040, 0.181); force (143, 670, 434)